**Calculated effects of one substituent (gas phase, 298.15 K, from a machine-learned potential, ±2 kJ/mol)**

**Bond dissociation enthalpy**

{"substituent": "methyl", "molecule": "CCC(=O)NCC#N", "product": "CCC(=O)N[CH]C#N + [H]", "bond_dissociation_enthalpy_kj_per_mol": 352.9}
{"substituent": "isopropyl", "molecule": "CC(C)CC(=O)NCC#N", "product": "CC(C)CC(=O)N[CH]C#N + [H]", "bond_dissociation_enthalpy_kj_per_mol": 353.9}
{"substituent": "carbamoyl", "molecule": "N#CCNC(=O)CC(N)=O", "product": "N#C[CH]NC(=O)CC(N)=O + [H]", "bond_dissociation_enthalpy_kj_per_mol": 354.0}
{"substituent": "H", "molecule": "CC(=O)NCC#N", "product": "CC(=O)N[CH]C#N + [H]", "bond_dissociation_enthalpy_kj_per_mol": 354.1}
{"substituent": "acetoxy", "molecule": "CC(=O)OCC(=O)NCC#N", "product": "CC(=O)OCC(=O)N[CH]C#N + [H]", "bond_dissociation_enthalpy_kj_per_mol": 354.9}
{"substituent": "methylthio", "molecule": "CSCC(=O)NCC#N", "product": "CSCC(=O)N[CH]C#N + [H]", "bond_dissociation_enthalpy_kj_per_mol": 355.9}
{"substituent": "chloro", "molecule": "N#CCNC(=O)CCl", "product": "N#C[CH]NC(=O)CCl + [H]", "bond_dissociation_enthalpy_kj_per_mol": 356.1}
{"substituent": "nitro", "molecule": "N#CCNC(=O)C[N+](=O)[O-]", "product": "N#C[CH]NC(=O)C[N+](=O)[O-] + [H]", "bond_dissociation_enthalpy_kj_per_mol": 358.8}

{"substituent": "H", "molecule": "NCc1cccnc1 (3-aminomethylpyridine)", "product": "NCc1[c]nccc1 + [H]", "bond_dissociation_enthalpy_kj_per_mol": 446.6}
{"substituent": "methoxycarbonyl", "molecule": "COC(=O)c1ccc(CN)cn1", "product": "COC(=O)c1ccc(CN)[c]n1 + [H]", "bond_dissociation_enthalpy_kj_per_mol": 447.0}
{"substituent": "methylthio", "molecule": "CSc1ccc(CN)cn1", "product": "CSc1ccc(CN)[c]n1 + [H]", "bond_dissociation_enthalpy_kj_per_mol": 449.7}
{"substituent": "trifluoromethyl", "molecule": "NCc1ccc(C(F)(F)F)nc1", "product": "NCc1[c]nc(C(F)(F)F)cc1 + [H]", "bond_dissociation_enthalpy_kj_per_mol": 449.9}
{"substituent": "carbamoyl", "molecule": "NCc1ccc(C(N)=O)nc1", "product": "NCc1[c]nc(C(N)=O)cc1 + [H]", "bond_dissociation_enthalpy_kj_per_mol": 450.2}
{"substituent": "acetamido", "molecule": "CC(=O)Nc1ccc(CN)cn1", "product": "CC(=O)Nc1ccc(CN)[c]n1 + [H]", "bond_dissociation_enthalpy_kj_per_mol": 450.6}
{"substituent": "chloro", "molecule": "NCc1ccc(Cl)nc1", "product": "NCc1[c]nc(Cl)cc1 + [H]", "bond_dissociation_enthalpy_kj_per_mol": 451.5}
{"substituent": "hydroxy", "molecule": "NCc1ccc(O)nc1", "product": "NCc1[c]nc(O)cc1 + [H]", "bond_dissociation_enthalpy_kj_per_mol": 452.5}

**Proton affinity**

{"substituent": "cyano", "molecule": "C=NOC(=O)CC#N", "product": "C=N[OH+]C(=O)CC#N", "proton_affinity_kj_per_mol": 691.5}
{"substituent": "difluoromethyl", "molecule": "C=NOC(=O)CC(F)F", "product": "C=N[OH+]C(=O)CC(F)F", "proton_affinity_kj_per_mol": 725.8}
{"substituent": "bromo", "molecule": "C=NOC(=O)CBr", "product": "C=N[OH+]C(=O)CBr", "proton_affinity_kj_per_mol": 726.3}
{"substituent": "ethynyl", "molecule": "C#CCC(=O)ON=C", "product": "C#CCC(=O)[OH+]N=C", "proton_affinity_kj_per_mol": 743.8}
{"substituent": "fluoromethyl", "molecule": "C=NOC(=O)CCF", "product": "C=N[OH+]C(=O)CCF", "proton_affinity_kj_per_mol": 752.6}
{"substituent": "2-furyl", "molecule": "C=NOC(=O)Cc1ccco1", "product": "C=N[OH+]C(=O)Cc1ccco1", "proton_affinity_kj_per_mol": 776.6}
{"substituent": "oxiranyl", "molecule": "C=NOC(=O)CC1CO1", "product": "C=N[OH+]C(=O)CC1CO1", "proton_affinity_kj_per_mol": 778.6}
{"substituent": "hydroxymethyl", "molecule": "C=NOC(=O)CCO", "product": "C=N[OH+]C(=O)CCO", "proton_affinity_kj_per_mol": 792.2}